**Electron affinities of radicals, computed (gas phase, 298.15 K, machine-learned potential, ±0.6 kcal/mol)**

radical: anion, electron affinity (kcal/mol)
O=C1[CH]C(c2ccc([N+](=O)[O-])cc2)C(=O)O1: O=C1[CH-]C(c2ccc([N+](=O)[O-])cc2)C(=O)O1, 72.6
O=C1C[C](c2ccc([N+](=O)[O-])cc2)C(=O)O1: O=C1C[C-](c2ccc([N+](=O)[O-])cc2)C(=O)O1, 77.4